Geometry (computed, gas phase, Å, at the energy minimum)

20
C9H9ClO
H 2.7033 0.7629 1.4267
Cl 3.3729 2.9567 0.8918
O 0.8757 -0.3516 0.2223
C 2.6421 0.9026 -0.7042
H -2.8614 -2.5808 1.3245
C -3.2372 -0.8728 0.0767
H -0.8442 1.2446 -1.0753
H -4.3070 -1.0197 0.0547
C -1.2869 0.3953 -0.5749
C -2.4241 -1.7485 0.7918
H 4.2997 0.8234 0.6522
C 3.2760 1.1827 0.6080
H -0.3996 -2.2399 1.3606
C -2.6647 0.1946 -0.6023
C 1.5067 0.2218 -0.8454
H 1.0511 0.0350 -1.8093
H 3.1243 1.2714 -1.5975
H -3.2884 0.8861 -1.1505
C -1.0487 -1.5670 0.8196
C -0.4897 -0.4969 0.1306

Structure: ClC/C=C\Oc1ccccc1

22
C10H9F3
H 0.8893 -0.5040 3.4755
H -3.1745 1.1557 -2.4901
H 0.7703 -1.6250 -0.1197
C 2.2735 -1.3950 2.0484
C -2.1903 1.1135 -2.0450
H -1.0274 -0.3636 2.0494
H 0.7027 2.8631 -1.8715
C -0.1808 -1.2105 0.2080
C -0.5708 -0.0463 -0.6726
C -1.8359 0.0280 -1.2486
C -0.1155 -0.7881 1.6455
H -0.9298 -1.9986 0.1104
H -2.5466 -0.7710 -1.0802
C -1.2789 2.1372 -2.2710
C 0.9405 -0.8532 2.4554
H -1.5503 2.9790 -2.8919
H 1.3226 0.9385 -0.4553
F 3.1239 -1.3763 3.0799
F 2.2118 -2.6615 1.6120
F 2.8408 -0.6816 1.0601
C -0.0124 2.0715 -1.6972
C 0.3377 0.9882 -0.9016

Structure: FC(F)(F)/C=C\Cc1ccccc1

19
C9H6ClF3
C -0.1783 0.4282 -0.9279
H 0.7623 0.4877 -1.4538
H -1.1015 1.9417 -2.1441
Cl -3.7520 2.1794 -1.1716
C 2.8087 0.0370 0.3080
F 2.1790 1.1627 0.6519
C -2.6434 0.2549 0.3608
C 2.0443 -1.2020 0.6469
F 3.0851 0.1286 -1.0055
F 3.9849 0.0319 0.9465
C -0.3409 -0.4770 0.1239
H 0.3654 -2.3413 0.9446
H -1.7381 -1.2763 1.5447
H -3.6040 0.1924 0.8497
C -1.5909 -0.5638 0.7437
C -1.2260 1.2449 -1.3289
H 2.6733 -2.0050 1.0018
C 0.7204 -1.3824 0.5843
C -2.4482 1.1583 -0.6749

Structure: FC(F)(F)/C=C\c1ccc(Cl)cc1

16
C7H5F3O
C 0.7428 -0.3528 -0.0497
C -0.8787 0.2938 -1.9202
H -0.3226 -0.0132 -2.7883
F 2.9221 -0.0178 2.5307
C 2.2590 -0.9385 1.8156
F 3.0931 -1.3809 0.8700
F 2.0191 -1.9649 2.6449
H -2.8078 1.1483 -2.7074
C 0.9957 -0.3840 1.2614
H 1.4697 -0.7390 -0.7507
C -2.1713 0.8985 -1.8782
H 0.2959 -0.0070 1.9927
C -2.4451 1.0987 -0.5653
C -0.4664 0.1749 -0.6260
H -3.2846 1.5179 -0.0432
O -1.4209 0.6658 0.2138

Structure: FC(F)(F)/C=C/c1ccco1

16
C7H5F3S
C 0.7908 0.2912 0.0646
H -1.3154 0.7326 0.3412
H 1.9335 3.5835 0.6141
C 0.0123 -2.0767 -0.4298
H 1.9616 -1.4630 -0.2813
H -0.6636 3.2202 0.7705
F -1.8925 -0.9813 -1.3019
F -2.0666 -3.0561 -0.7563
H 0.3346 -3.0879 -0.6247
C 1.4007 2.6577 0.4805
S 2.2442 1.2218 0.1288
C 0.9334 -1.1247 -0.2228
C -1.4699 -1.9054 -0.4274
C 0.0506 2.4415 0.5540
C -0.3011 1.0919 0.3175
F -1.9526 -1.5453 0.7731

Structure: FC(F)(F)/C=C\c1cccs1

13
C3H5F3OSi
F 1.9963 -2.1168 -0.2289
F 0.0061 -2.9104 -0.2642
Si -0.8219 2.1020 -0.1788
F 0.8743 -2.1150 -2.0683
C -0.3494 0.8323 1.0983
H -1.2973 3.3043 0.5290
O 0.2910 -0.7208 -0.5314
H 0.4046 -1.1354 1.5132
H -0.4560 1.0393 2.1547
H 0.3382 2.4565 -1.0157
H -1.8989 1.5880 -1.0438
C 0.1262 -0.3712 0.8014
C 0.7867 -1.9528 -0.7655

Structure: FC(F)(F)O/C=C\[SiH3]